**Computed bond strengths (gas phase, 298.15 K, some bonds left out, from a machine-learned potential, ±2 kJ/mol)**

**O=C(C(=O)C1CC1)c1ccncc1**

| bond | radicals formed | bond dissociation enthalpy (kJ/mol) |
| --- | --- | --- |
| C-C | O=[C]c1ccncc1 + O=[C]C1CC1 | 309.0 |
| C-C | O=[C]C(=O)c1ccncc1 + [CH]1CC1 | 393.0 |
| C-C | O=[C]C(=O)C1CC1 + [c]1ccncc1 | 393.8 |
| C-H | O=C([C]1CC1)C(=O)c1ccncc1 + [H] | 437.4 |
| C-H | O=C(C(=O)C1[CH]C1)c1ccncc1 + [H] | 459.2 |
| C-H | O=C(C(=O)C1CC1)c1[c]cncc1 + [H] | 472.5 |
| C-H | O=C(C(=O)C1CC1)c1c[c]ncc1 + [H] | 450.9 |

**O=C(C(=O)C1CCC1)c1ccco1**

| bond | radicals formed | bond dissociation enthalpy (kJ/mol) |
| --- | --- | --- |
| C-C | O=[C]c1ccco1 + O=[C]C1CCC1 | 310.9 |
| C-C | O=[C]C(=O)c1ccco1 + [CH]1CCC1 | 354.8 |
| C-C | O=[C]C(=O)C1CCC1 + [c]1ccco1 | 439.7 |
| C-H | O=C([C]1CCC1)C(=O)c1ccco1 + [H] | 371.3 |
| C-H | O=C(C(=O)C1[CH]CC1)c1ccco1 + [H] | 418.3 |
| C-H | O=C(C(=O)C1C[CH]C1)c1ccco1 + [H] | 418.8 |
| C-H | O=C(C(=O)C1CCC1)c1[c]cco1 + [H] | 501.9 |
| C-H | O=C(C(=O)C1CCC1)c1c[c]co1 + [H] | 502.9 |
| C-H | O=C(C(=O)C1CCC1)c1cc[c]o1 + [H] | 500.1 |

**O=C(CCO)C(=O)Oc1ccccc1**

| bond | radicals formed | bond dissociation enthalpy (kJ/mol) |
| --- | --- | --- |
| C-C | O=[C]C(=O)Oc1ccccc1 + [CH2]CO | 364.8 |
| C-C | [CH2]C(=O)C(=O)Oc1ccccc1 + [CH2]O | 339.9 |
| C-O | [CH2]CC(=O)C(=O)Oc1ccccc1 + [OH] | 399.2 |
| C-O | O=[C]C(=O)CCO + [O]c1ccccc1 | 303.9 |
| C-H | O=C([CH]CO)C(=O)Oc1ccccc1 + [H] | 384.7 |
| C-H | O=C(C[CH]O)C(=O)Oc1ccccc1 + [H] | 406.6 |
| O-H | [O]CCC(=O)C(=O)Oc1ccccc1 + [H] | 449.4 |
| C-H | O=C(CCO)C(=O)Oc1[c]cccc1 + [H] | 475.0 |
| C-H | O=C(CCO)C(=O)Oc1c[c]ccc1 + [H] | 473.2 |
| C-H | O=C(CCO)C(=O)Oc1cc[c]cc1 + [H] | 474.7 |

**O=C(CCO)C(=O)c1ccccc1**

| bond | radicals formed | bond dissociation enthalpy (kJ/mol) |
| --- | --- | --- |
| C-C | O=[C]C(=O)c1ccccc1 + [CH2]CO | 349.6 |
| C-C | [CH2]C(=O)C(=O)c1ccccc1 + [CH2]O | 341.7 |
| C-O | [CH2]CC(=O)C(=O)c1ccccc1 + [OH] | 401.3 |
| C-C | O=[C]CCO + O=[C]c1ccccc1 | 305.5 |
| C-C | O=[C]C(=O)CCO + [c]1ccccc1 | 404.6 |
| C-H | O=C([CH]CO)C(=O)c1ccccc1 + [H] | 386.1 |
| C-H | O=C(C[CH]O)C(=O)c1ccccc1 + [H] | 398.5 |
| O-H | [O]CCC(=O)C(=O)c1ccccc1 + [H] | 448.9 |
| C-H | O=C(CCO)C(=O)c1[c]cccc1 + [H] | 470.3 |
| C-H | O=C(CCO)C(=O)c1c[c]ccc1 + [H] | 472.5 |
| C-H | O=C(CCO)C(=O)c1cc[c]cc1 + [H] | 472.2 |

**O=C(CO)C(=O)C(F)F**

| bond | radicals formed | bond dissociation enthalpy (kJ/mol) |
| --- | --- | --- |
| C-C | O=[C]C(=O)C(F)F + [CH2]O | 324.9 |
| C-O | [CH2]C(=O)C(=O)C(F)F + [OH] | 362.0 |
| C-C | O=[C]CO + O=[C]C(F)F | 308.7 |
| C-C | O=[C]C(=O)CO + F[CH]F | 329.2 |
| C-F | O=C([CH]F)C(=O)CO + [F] | 433.9 |
| C-H | O=C([CH]O)C(=O)C(F)F + [H] | 321.7 |
| O-H | [O]CC(=O)C(=O)C(F)F + [H] | 458.4 |
| C-H | O=C(CO)C(=O)[C](F)F + [H] | 381.1 |

**O=C(CO)C(=O)C1CCC1**

| bond | radicals formed | bond dissociation enthalpy (kJ/mol) |
| --- | --- | --- |
| C-C | O=[C]C(=O)C1CCC1 + [CH2]O | 339.3 |
| C-O | [CH2]C(=O)C(=O)C1CCC1 + [OH] | 366.5 |
| C-C | O=[C]CO + O=[C]C1CCC1 | 315.0 |
| C-C | O=[C]C(=O)CO + [CH]1CCC1 | 361.6 |
| C-H | O=C([CH]O)C(=O)C1CCC1 + [H] | 325.1 |
| O-H | [O]CC(=O)C(=O)C1CCC1 + [H] | 456.4 |
| C-H | O=C(CO)C(=O)[C]1CCC1 + [H] | 369.3 |
| C-H | O=C(CO)C(=O)C1[CH]CC1 + [H] | 418.5 |
| C-H | O=C(CO)C(=O)C1C[CH]C1 + [H] | 419.0 |